Proton affinities, calculated (isolated molecules, 298.15 K, machine-learned potential, ±2 kJ/mol)

CCOB(O)n1nc2c(n1)SC(S(C)(=O)=O)C2

ion formed: atom | proton affinity (kJ/mol)
CCOB(O)n1nc2c([nH+]1)CC(S(C)(=O)=O)S2: N | 894.7
CCOB(O)n1nc2c([nH+]1)SC(S(C)(=O)=O)C2: N | 878.8
CCOB(O)n1nc2c(n1)SC(S(C)(=O)=[OH+])C2: O | 795.6
CC[OH+]B(O)n1nc2c(n1)SC(S(C)(=O)=O)C2: O | 792.2
CCOB(O)n1nc2c(n1)[SH+]C(S(C)(=O)=O)C2: S | 791.8
CCOB([OH2+])n1nc2c(n1)SC(S(C)(=O)=O)C2: O | 779.3

C#CCC=Cc1cccc(C(C)=O)c1

C#CCC=Cc1cccc(C(C)=[OH+])c1: O | 867.1

CS(=O)(=O)CC(=O)Nc1cccc(N)c1

CS(=O)(=O)CC(=O)Nc1cccc([NH3+])c1: N | 891.4
CS(=O)(=O)CC(=[OH+])Nc1cccc(N)c1: O | 890.9

CNNC1CSCOC1C(=O)C(C)=O

C[NH2+]NC1CSCOC1C(=O)C(C)=O: N | 961.8
CN[NH2+]C1CSCOC1C(=O)C(C)=O: N | 952.3